## Reaction enthalpies from bond strengths, computed (gas phase, 298.15 K, bond dissociation enthalpies in kJ/mol, ±2 kJ/mol)

CNC(=O)Cc1ccc(Cl)cc1 + O (water) -> O=C(O)Cc1ccc(Cl)cc1 + CN (methylamine); broken C-N in CNC(=O)Cc1ccc(Cl)cc1 409.2, O-H in O (water) 496.4; formed C-O in O=C(O)Cc1ccc(Cl)cc1 455.8, N-H in CN (methylamine) 416.3; ΔH 905.6 - 872.1 = 33.5 kJ/mol

CNC(=O)Cc1ccc(OC)cc1 + [H][H] (hydrogen) -> CNC(=O)Cc1ccccc1 + CO (methanol); broken C-O in CNC(=O)Cc1ccc(OC)cc1 426.8, H-H in [H][H] (hydrogen) 435.4; formed C-H in CNC(=O)Cc1ccccc1 472.8, O-H in CO (methanol) 438.1; ΔH 862.2 - 910.9 = -48.7 kJ/mol

CNC(=O)Cc1ccccc1 + Cl (hydrogen chloride) -> O=C(Cl)Cc1ccccc1 + CN (methylamine); broken C-N in CNC(=O)Cc1ccccc1 409.8, Cl-H in Cl (hydrogen chloride) 431.1; formed C-Cl in O=C(Cl)Cc1ccccc1 352.3, N-H in CN (methylamine) 416.3; ΔH 840.9 - 768.6 = 72.3 kJ/mol

CNC(=O)Cc1ccco1 + CCl (chloromethane) -> CN(C)C(=O)Cc1ccco1 + Cl (hydrogen chloride); broken N-H in CNC(=O)Cc1ccco1 455.1, C-Cl in CCl (chloromethane) 349.7; formed N-C in CN(C)C(=O)Cc1ccco1 372.1, H-Cl in Cl (hydrogen chloride) 431.1; ΔH 804.8 - 803.2 = 1.6 kJ/mol

COC(=O)CC(=O)NCC#N + [H][H] (hydrogen) -> CO (methanol) + N#CCNC(=O)CC=O; broken O-C in COC(=O)CC(=O)NCC#N 428.9, H-H in [H][H] (hydrogen) 435.4; formed O-H in CO (methanol) 438.1, C-H in N#CCNC(=O)CC=O 380.1; ΔH 864.3 - 818.2 = 46.1 kJ/mol

COC(=O)CC(=O)NCC(=O)O + C (methane) -> CCC(=O)NCC(=O)O + COC=O (methyl formate); broken C-C in COC(=O)CC(=O)NCC(=O)O 376.8, C-H in C (methane) 438.0; formed C-C in CCC(=O)NCC(=O)O 361.5, C-H in COC=O (methyl formate) 415.9; ΔH 814.8 - 777.4 = 37.4 kJ/mol